A distorted molecule: computed positions (Å), relaxed positions (Å), forces (eV/Å, ±0.009) and work on the way back, half of force times distance (eV); atoms in the order of the SMILES, hydrogens last

## C/N=C(/[SiH3])Cc1ccncc1

atom x y z x0 y0 z0 Fx Fy Fz work
C1 -0.379 0.937 -2.201 -0.379 0.937 -2.201 0.017 0.001 -0.004 0.000
N2 -1.207 1.490 -1.140 -1.207 1.490 -1.140 -0.023 -0.030 0.033 0.000
C3 -1.501 0.770 -0.123 -1.501 0.770 -0.123 0.023 0.013 -0.032 0.000
Si4 -2.553 1.596 1.198 -2.553 1.596 1.198 -0.007 0.007 -0.003 0.000
C5 -1.050 -0.673 0.090 -1.050 -0.673 0.090 0.005 0.013 -0.025 0.000
C6 0.439 -0.812 0.278 0.439 -0.812 0.278 -0.051 0.723 0.593 0.000
C7 1.146 0.033 1.131 1.146 0.033 1.131 -0.848 -0.370 -0.496 0.000
C8 2.514 -0.149 1.286 2.514 -0.149 1.286 0.177 1.883 1.594 0.000
N9 3.285 -1.017 0.742 3.217 -1.098 0.660 -1.439 -4.059 -3.675 0.364
C10 2.534 -1.903 -0.157 2.534 -1.903 -0.157 1.159 1.580 1.562 0.000
C11 1.166 -1.800 -0.379 1.166 -1.800 -0.379 1.152 -0.188 0.108 0.000
H12 0.665 1.175 -1.988 0.665 1.175 -1.988 -0.010 -0.004 0.000 0.000
H13 -0.649 1.419 -3.137 -0.649 1.419 -3.137 0.000 -0.005 0.009 0.000
H14 -0.463 -0.146 -2.316 -0.463 -0.146 -2.316 0.000 0.006 0.003 0.000
H15 -1.795 1.593 2.469 -1.795 1.593 2.469 0.001 0.002 0.004 0.000
H16 -2.896 2.969 0.803 -2.896 2.969 0.803 0.002 0.001 -0.001 0.000
H17 -3.773 0.789 1.412 -3.773 0.789 1.412 -0.002 -0.004 0.002 0.000
H18 -1.370 -1.288 -0.754 -1.370 -1.288 -0.754 -0.010 -0.003 -0.010 0.000
H19 -1.553 -1.074 0.973 -1.553 -1.074 0.973 -0.005 -0.016 0.001 0.000
H20 0.646 0.826 1.670 0.646 0.826 1.670 0.039 -0.020 -0.008 0.000
H21 3.076 0.500 1.946 3.076 0.500 1.946 -0.336 0.380 0.236 0.000
H22 3.110 -2.667 -0.661 3.110 -2.667 -0.661 0.120 0.131 0.133 0.000
H23 0.678 -2.483 -1.060 0.678 -2.483 -1.060 0.034 -0.043 -0.024 0.000

Sum of the work: 0.364 eV. Energy above the relaxed shape: 0.402 eV